# Computed reaction enthalpies from bond strengths (gas phase, 298.15 K, bond dissociation enthalpies in kcal/mol, machine-learned potential, ±0.5 kcal/mol)

CC(O)C=CC=O + ClCl → Cl + CC(O)(Cl)C=CC=O; broken H-C in CC(O)C=CC=O 65.6, Cl-Cl in ClCl 57.8; formed H-Cl in Cl 103.0, C-Cl in CC(O)(Cl)C=CC=O 52.3; ΔH 123.4 - 155.3 = -31.9 kcal/mol

CC=CC(O)Cl + C → CC=CC(C)Cl + O; broken C-O in CC=CC(O)Cl 81.8, C-H in C 104.7; formed C-C in CC=CC(C)Cl 75.3, O-H in O 118.6; ΔH 186.5 - 193.9 = -7.4 kcal/mol

CCC(O)C=C[N+](=O)[O-] + [H][H] → CC(O)C=C[N+](=O)[O-] + C; broken C-C in CCC(O)C=C[N+](=O)[O-] 90.8, H-H in [H][H] 104.1; formed C-H in CC(O)C=C[N+](=O)[O-] 102.7, C-H in C 104.7; ΔH 194.9 - 207.4 = -12.5 kcal/mol